Computed positions (Å), relaxed molecules. Atoms in the order of the SMILES, hydrogens last

SCO/C=C/Br

atom x y z
S1 1.46 -0.27 1.53
C2 1.26 -0.17 -0.26
O3 0.38 0.84 -0.70
C4 -0.95 0.63 -0.55
C5 -1.53 -0.43 0.03
Br6 -3.41 -0.53 0.10
H7 2.21 0.83 1.65
H8 2.22 0.06 -0.72
H9 0.92 -1.15 -0.60
H10 -1.53 1.44 -0.96
H11 -1.02 -1.25 0.49

C=C(C)/C=C\OCNC(C)=O

atom x y z
C1 1.26 -3.19 -1.96
C2 0.43 -2.20 -1.56
C3 -1.03 -2.47 -1.34
C4 0.98 -0.86 -1.36
C5 0.36 0.26 -0.96
O6 -0.98 0.33 -0.67
C7 -1.37 1.54 -0.05
N8 -0.90 1.64 1.30
C9 0.22 2.36 1.63
C10 0.65 2.25 3.07
O11 0.82 3.04 0.82
H12 2.31 -3.00 -2.13
H13 0.89 -4.19 -2.13
H14 -1.31 -2.24 -0.31
H15 -1.26 -3.51 -1.55
H16 -1.64 -1.83 -1.98
H17 2.03 -0.74 -1.57
H18 0.90 1.19 -0.84
H19 -2.45 1.53 -0.07
H20 -0.98 2.40 -0.60
H21 -1.30 1.03 1.99
H22 0.85 3.24 3.46
H23 1.59 1.69 3.10
H24 -0.08 1.75 3.70

CC/C=N\OC(=O)CC(F)F

atom x y z
C1 -2.35 -2.26 -0.04
C2 -2.02 -1.38 1.17
C3 -0.54 -1.29 1.38
N4 0.28 -0.51 0.80
O5 -0.42 0.33 -0.12
C6 0.38 1.22 -0.77
O7 -0.12 1.92 -1.60
C8 1.84 1.23 -0.41
C9 2.53 2.40 -1.06
F10 2.18 3.55 -0.43
F11 3.88 2.26 -0.90
H12 -1.93 -1.82 -0.95
H13 -1.94 -3.26 0.07
H14 -3.42 -2.34 -0.16
H15 -2.43 -0.39 1.03
H16 -2.47 -1.81 2.07
H17 -0.05 -1.96 2.08
H18 1.98 1.29 0.67
H19 2.30 0.30 -0.74
H20 2.32 2.52 -2.12